**Bond dissociation enthalpies of CC(C)CNCS, computed (isolated molecules, 298.15 K, ±0.4 kcal/mol)**

bond,radicals formed,bond dissociation enthalpy (kcal/mol)
C-C,[CH3] (methyl radical) + C[CH]CNCS,88.6
C-C,C[CH]C (isopropyl radical) + [CH2]NCS,80.7
C-N,[CH2]C(C)C + [NH]CS,84.0
C-N,CC(C)C[NH] + [CH2]S,77.9
C-S,[CH2]NCC(C)C + [SH] (sulfanyl radical),68.7
C-H,[CH2]C(C)CNCS + [H] (hydrogen atom),101.6
C-H,C[C](C)CNCS + [H] (hydrogen atom),96.7
C-H,CC(C)[CH]NCS + [H] (hydrogen atom),92.3
N-H,CC(C)C[N]CS + [H] (hydrogen atom),95.1
C-H,CC(C)CN[CH]S + [H] (hydrogen atom),90.0
S-H,CC(C)CNC[S] + [H] (hydrogen atom),87.0